# Calculated reaction enthalpies from bond strengths (gas phase, 298.15 K, bond dissociation enthalpies in kJ/mol, ±2 kJ/mol)

C=CCc1ccno1 + hydrogen chloride, Cl → C=CC(Cl)c1ccno1 + hydrogen, [H][H]: ΔH 75.9 kJ/mol
  broken: C-H in C=CCc1ccno1 327.1, Cl-H in hydrogen chloride, Cl 431.1
  formed: C-Cl in C=CC(Cl)c1ccno1 246.9, H-H in hydrogen, [H][H] 435.4